Conformers of CC(=O)N[C@H](B(O)O)[C@@H]1C[C@H](C(=O)O)O[C@@](Cl)(B(O)O)N1, calculated (gas phase, atoms numbered as in the SMILES, hydrogens last, machine-learned potential, ±0.1 kcal/mol)

conformer: shape, energy above the lowest (kcal/mol)
- 1: C1-C2-N4-C5 175°; C2-N4-C5-B6 -162°; N4-C5-B6-O7 83°; C5-B6-O7-H27 -178°; C5-B6-O8-H28 -1°; C5 on C9 equatorial; C12 on C11 equatorial; Cl17 on C16 equatorial; B18 on C16 axial; hydrogen bond O8-H···N21 1.91 Å, 0.00
- 2: C1-C2-N4-C5 -161°; C2-N4-C5-B6 -142°; N4-C5-B6-O7 -162°; C5-B6-O7-H27 -177°; C5-B6-O8-H28 -1°; C5 on C9 equatorial; C12 on C11 equatorial; Cl17 on C16 equatorial; B18 on C16 axial, 3.57